# Dissociation curves of C[C@@H](Cl)C#N and C=C, C···C (calculated, gas phase, molecules kept rigid in the shapes that they have in contact, zero with the same shapes far apart, ±0.4 kJ/mol)

distance (Å): energy (kJ/mol)
2.93: -6.0
3.13: -10.7
3.33: -11.8
3.53: -11.2
3.73: -9.9
4.03: -7.8
4.33: -5.9
4.83: -3.8
5.33: -2.4
6.33: -1.1
7.33: -0.6
9.33: -0.2